Proton affinities of O=C(NS(=O)(=O)c1ccnnc1)c1ccccc1C(F)(F)F, computed (gas phase, 298.15 K, ±0.7 kcal/mol)

{"ion_formed": "O=C(NS(=O)(=O)c1ccn[nH+]c1)c1ccccc1C(F)(F)F", "atom": "N", "proton_affinity_kcal_per_mol": 219.7}
{"ion_formed": "O=C(NS(=O)(=O)c1cc[nH+]nc1)c1ccccc1C(F)(F)F", "atom": "N", "proton_affinity_kcal_per_mol": 217.7}
{"ion_formed": "O=S(=O)(NC(=[OH+])c1ccccc1C(F)(F)F)c1ccnnc1", "atom": "O", "proton_affinity_kcal_per_mol": 202.5}